# Computed conformers (gas phase, atoms numbered as in the SMILES, hydrogens last, ±0.004 eV)

## C[C@H]1CC(=O)N(O)C1

{"conformer": "1", "shape": "C4-N6-O7-H15 -9°; hydrogen bond O7-H···O5 2.06 Å", "delta_e_ev": 0.000}
{"conformer": "2", "shape": "C4-N6-O7-H15 8°; hydrogen bond O7-H···O5 2.07 Å", "delta_e_ev": 0.014}

## C[C@H]1CNC(=O)C1

{"conformer": "1", "shape": "differs in other angles", "delta_e_ev": 0.000}
{"conformer": "2", "shape": "differs in other angles", "delta_e_ev": 0.010}